Relaxed molecules: computed positions (Å); atoms in the order of the SMILES, hydrogens last

# N#Cc1ccc(/C=C\C=N\[SiH3])cc1

{"atoms": ["N", "C", "C", "C", "C", "C", "C", "C", "C", "N", "Si", "C", "C", "H", "H", "H", "H", "H", "H", "H", "H", "H", "H"],
 "positions": [[-4.141, 1.877, 3.188], [-3.123, 1.672, 2.671], [-1.866, 1.416, 2.031], [-1.468, 0.103, 1.778], [-0.252, -0.14, 1.156], [0.578, 0.917, 0.77], [1.875, 0.697, 0.113], [2.159, -0.203, -0.845], [1.193, -1.073, -1.513], [1.578, -1.977, -2.327], [0.452, -2.995, -3.176], [0.179, 2.227, 1.061], [-1.036, 2.481, 1.677], [-2.104, -0.716, 2.077], [0.069, -1.159, 0.997], [2.676, 1.35, 0.441], [3.174, -0.284, -1.212], [0.134, -0.88, -1.306], [-0.949, -2.677, -2.807], [0.748, -4.395, -2.832], [0.642, -2.789, -4.621], [0.824, 3.051, 0.789], [-1.344, 3.495, 1.888]]}

Double bonds: C7=C8, C9=N10
Triple bond: N1#C2
Aromatic bonds: C3:C4, C3:C13, C4:C5, C5:C6, C6:C12, C12:C13

C7=C8 Z: C6 and C9 on the same side
C9=N10 E: C8 and Si11 on opposite sides

# COc1ccc(C(=O)CCC(=O)CC(=O)O)cc1

{"atoms": ["C", "O", "C", "C", "C", "C", "C", "O", "C", "C", "C", "O", "C", "C", "O", "O", "C", "C", "H", "H", "H", "H", "H", "H", "H", "H", "H", "H", "H", "H", "H", "H"],
 "positions": [[4.834, 0.028, 3.478], [3.483, -0.287, 3.774], [2.573, -0.093, 2.793], [2.881, 0.385, 1.518], [1.864, 0.549, 0.59], [0.542, 0.245, 0.905], [-0.501, 0.443, -0.126], [-0.222, 0.842, -1.244], [-1.946, 0.142, 0.222], [-2.847, 0.484, -0.949], [-2.534, -0.369, -2.153], [-2.204, -1.534, -2.02], [-2.662, 0.292, -3.5], [-2.75, -0.583, -4.744], [-3.149, -0.132, -5.781], [-2.336, -1.844, -4.629], [0.25, -0.239, 2.186], [1.252, -0.409, 3.121], [4.942, 1.081, 3.219], [5.212, -0.591, 2.664], [5.391, -0.183, 4.384], [3.895, 0.63, 1.245], [2.085, 0.918, -0.402], [-2.233, 0.706, 1.11], [-2.031, -0.917, 0.472], [-3.894, 0.299, -0.693], [-2.755, 1.535, -1.217], [-1.771, 0.919, -3.6], [-3.511, 0.973, -3.509], [-2.132, -2.015, -3.688], [-0.765, -0.49, 2.459], [1.04, -0.782, 4.112]]}

Double bonds: C7=O8, C11=O12, C14=O15
Aromatic bonds: C3:C4, C3:C18, C4:C5, C5:C6, C6:C17, C17:C18